**Acidities, computed (gas phase, 298.15 K, ±0.02 eV)**

C#CCC(N)CC:

ion formed: atom, deprotonation enthalpy (eV)
[C-]#CCC(N)CC: C, 16.326
C#CCC([NH-])CC: N, 16.909

C#CCC(N)CC#C:

[C-]#CCC(N)CC#C: C, 16.185
C#CCC([NH-])CC#C: N, 16.722

C#CCC(N)CC(=O)O:

C#CCC(N)CC(=O)[O-]: O, 14.684
C#CCC(N)[CH-]C(=O)O: C, 15.785
[C-]#CCC(N)CC(=O)O: C, 15.802